**Effects of one substituent, calculated (gas phase, 298.15 K, ±0.6 kcal/mol)**

Bond dissociation enthalpy

substituent: molecule; product; bond dissociation enthalpy (kcal/mol)
carboxymethyl: O=C(O)CCC(=O)C(O)CC(=O)O; [CH2]CC(=O)O + O=[C]C(O)CC(=O)O; 86.6
dihydroxyboryl: O=C(O)CCC(=O)C(O)B(O)O; [CH2]CC(=O)O + O=[C]C(O)B(O)O; 87.8
H: O=C(O)CCC(=O)CO; [CH2]CC(=O)O + O=[C]CO; 88.1
4-methoxyphenyl: COc1ccc(C(O)C(=O)CCC(=O)O)cc1; COc1ccc(C(O)[C]=O)cc1 + [CH2]CC(=O)O; 88.5
acetyl: CC(=O)C(O)C(=O)CCC(=O)O; CC(=O)C(O)[C]=O + [CH2]CC(=O)O; 88.6
isopropenyl: C=C(C)C(O)C(=O)CCC(=O)O; C=C(C)C(O)[C]=O + [CH2]CC(=O)O; 89.1

Hydrolysis of the C(=O)-N bond with O

substituent: molecule; product; reaction enthalpy (kcal/mol)
tert-butyl: CC(C)(C)COC(=O)NCC#N; CC(C)(C)COC(=O)O + N#CCN; 5.5
isopropyl: CC(C)COC(=O)NCC#N; CC(C)COC(=O)O + N#CCN; 5.7
vinyl: C=CCOC(=O)NCC#N; C=CCOC(=O)O + N#CCN; 5.7
cyclopropyl: N#CCNC(=O)OCC1CC1; N#CCN + O=C(O)OCC1CC1; 5.8
hydroxy: N#CCNC(=O)OCO; N#CCN + O=C(O)OCO; 5.9
dimethylamino: CN(C)COC(=O)NCC#N; CN(C)COC(=O)O + N#CCN; 6.0
fluoro: N#CCNC(=O)OCF; N#CCN + O=C(O)OCF; 6.1
chloro: N#CCNC(=O)OCCl; N#CCN + O=C(O)OCCl; 6.1
carboxy: N#CCNC(=O)OCC(=O)O; N#CCN + O=C(O)COC(=O)O; 6.2
acetyl: CC(=O)COC(=O)NCC#N; CC(=O)COC(=O)O + N#CCN; 6.2
benzyl: N#CCNC(=O)OCCc1ccccc1; N#CCN + O=C(O)OCCc1ccccc1; 6.6
methylsulfonyl: CS(=O)(=O)COC(=O)NCC#N; CS(=O)(=O)COC(=O)O + N#CCN; 6.8

Loss of carbon dioxide

substituent: molecule; product; reaction enthalpy (kcal/mol)
difluoromethyl: O=C(O)C(NF)C(F)F; FNCC(F)F + O=C=O; -11.0
methoxy: COC(NF)C(=O)O; COCNF + O=C=O; -10.4
H: O=C(O)CNF; CNF + O=C=O; -7.1
phenyl: O=C(O)C(NF)c1ccccc1; FNCc1ccccc1 + O=C=O; -7.0
dihydroxyboryl: O=C(O)C(NF)B(O)O; OB(O)CNF + O=C=O; -6.0
cyclobutyl: O=C(O)C(NF)C1CCC1; FNCC1CCC1 + O=C=O; -5.7